Computed geometry of C=C(C)/C=N\COC(C)=O, C7H11NO2 (gas phase, Å, at the energy minimum)

Rotational constants (GHz): 2.736, 0.717, 0.651

21
C=C(C)/C=N\COC(C)=O C7H11NO2
C 2.35 -1.33 -0.39
C 1.72 -0.94 0.71
C 1.39 -1.87 1.85
C 1.33 0.47 0.93
N 0.69 1.26 0.16
C 0.21 0.80 -1.11
O -1.06 1.40 -1.35
C -2.08 0.85 -0.65
C -3.36 1.60 -0.89
O -1.96 -0.11 0.06
H 2.66 -2.36 -0.52
H 2.60 -0.63 -1.18
H 1.82 -1.49 2.78
H 0.31 -1.94 1.98
H 1.79 -2.86 1.66
H 1.61 0.88 1.90
H 0.85 1.17 -1.90
H 0.10 -0.29 -1.17
H -3.58 1.62 -1.96
H -4.16 1.13 -0.35
H -3.23 2.63 -0.57